Conformers, computed (isolated molecules, atoms numbered as in the SMILES, hydrogens last, machine-learned potential, ±0.4 kJ/mol)

**NC[C@@]1(CC(=O)C2CCCC2)CCC[C@H]2CCCCC[C@@H]2CC1**

conformer: shape | energy above the lowest (kJ/mol)
- 1: H24-N1-C2-C3 -174°; N1-C2-C3-C4 59°; C2-C3-C4-C5 54°; C3-C4-C5-O6 80°; C4-C5-C7-C8 160° | 0.0
- 2: H24-N1-C2-C3 48°; N1-C2-C3-C4 51°; C2-C3-C4-C5 55°; C3-C4-C5-O6 -51°; C4-C5-C7-C8 162° | 3.9
- 3: H24-N1-C2-C3 88°; N1-C2-C3-C4 -48°; C2-C3-C4-C5 -59°; C3-C4-C5-O6 47°; C4-C5-C7-C8 77° | 8.7
- 4: H24-N1-C2-C3 75°; N1-C2-C3-C4 59°; C2-C3-C4-C5 176°; C3-C4-C5-O6 80°; C4-C5-C7-C8 168° | 10.2
- 5: H24-N1-C2-C3 -159°; N1-C2-C3-C4 -165°; C2-C3-C4-C5 -56°; C3-C4-C5-O6 -5°; C4-C5-C7-C8 153° | 11.6

**NCC1(CCCc2cnn[nH]2)CCCCC1**

- 1: H17-N1-C2-C3 178°; N1-C2-C3-C4 48°; C2-C3-C4-C5 55°; C3-C4-C5-C6 -167°; C4-C5-C6-C7 72°; C2 on C3 axial; C4 on C3 equatorial; hydrogen bond N11-H···N1 1.93 Å | 0.0
- 2: H17-N1-C2-C3 -65°; N1-C2-C3-C4 -47°; C2-C3-C4-C5 -52°; C3-C4-C5-C6 167°; C4-C5-C6-C7 -69°; hydrogen bond N11-H···N1 1.94 Å | 17.6
- 3: H17-N1-C2-C3 63°; N1-C2-C3-C4 56°; C2-C3-C4-C5 55°; C3-C4-C5-C6 175°; C4-C5-C6-C7 -62°; C2 on C3 axial; C4 on C3 equatorial | 26.2
- 4: H17-N1-C2-C3 -164°; N1-C2-C3-C4 -57°; C2-C3-C4-C5 -169°; C3-C4-C5-C6 -172°; C4-C5-C6-C7 -60°; C2 on C3 axial; C4 on C3 equatorial | 28.2
- 5: H17-N1-C2-C3 -70°; N1-C2-C3-C4 -62°; C2-C3-C4-C5 -54°; C3-C4-C5-C6 100°; C4-C5-C6-C7 -174°; C2 on C3 axial; C4 on C3 equatorial | 32.1

**NC[C@@]1(CCNc2cnno2)CCS[C@@H]1SC[C@]12NC[C@H]1S2**

- 1: H23-N1-C2-C3 -162°; N1-C2-C3-C4 83°; C2-C3-C4-C5 -36°; C3-C4-C5-N6 -61°; C4-C5-N6-C7 -99°; hydrogen bond N6-H···N1 2.16 Å | 0.0
- 2: H23-N1-C2-C3 165°; N1-C2-C3-C4 57°; C2-C3-C4-C5 159°; C3-C4-C5-N6 141°; C4-C5-N6-C7 63°; hydrogen bond N6-H···N19 2.12 Å | 9.1
- 3: H23-N1-C2-C3 -77°; N1-C2-C3-C4 -79°; C2-C3-C4-C5 62°; C3-C4-C5-N6 -178°; C4-C5-N6-C7 77° | 9.8
- 4: H23-N1-C2-C3 87°; N1-C2-C3-C4 -176°; C2-C3-C4-C5 177°; C3-C4-C5-N6 82°; C4-C5-N6-C7 70° | 10.1
- 5: H23-N1-C2-C3 -54°; N1-C2-C3-C4 -160°; C2-C3-C4-C5 -60°; C3-C4-C5-N6 -170°; C4-C5-N6-C7 -176° | 17.1

**NC[C@@]1(CCNc2cnno2)CCS[C@H]1SC[C@@]12NC[C@@H]1S2**

- 1: H23-N1-C2-C3 70°; N1-C2-C3-C4 54°; C2-C3-C4-C5 50°; C3-C4-C5-N6 -84°; C4-C5-N6-C7 166°; hydrogen bond N6-H···N1 2.01 Å | 0.0
- 2: H23-N1-C2-C3 -59°; N1-C2-C3-C4 -52°; C2-C3-C4-C5 -53°; C3-C4-C5-N6 82°; C4-C5-N6-C7 -157°; hydrogen bond N6-H···N1 2.00 Å | 1.0
- 3: H23-N1-C2-C3 -170°; N1-C2-C3-C4 74°; C2-C3-C4-C5 -64°; C3-C4-C5-N6 74°; C4-C5-N6-C7 70°; hydrogen bond N6-H···N1 1.94 Å | 6.8
- 4: H23-N1-C2-C3 74°; N1-C2-C3-C4 81°; C2-C3-C4-C5 -49°; C3-C4-C5-N6 -63°; C4-C5-N6-C7 171° | 9.9

**NC[C@@]1(CCO)[C@@H](N)CCS[C@@H]1N**

- 1: H14-N1-C2-C3 171°; N1-C2-C3-C4 61°; C2-C3-C4-C5 -45°; C3-C4-C5-O6 74°; C4-C5-O6-H22 -76°; C2 on C3 equatorial; C4 on C3 axial; N8 on C7 axial; N13 on C12 equatorial; hydrogen bond N1-H···N13 2.14 Å; hydrogen bond O6-H···N1 1.83 Å | 0.0
- 2: H14-N1-C2-C3 -75°; N1-C2-C3-C4 -62°; C2-C3-C4-C5 -66°; C3-C4-C5-O6 -75°; C4-C5-O6-H22 -31°; C2 on C3 equatorial; C4 on C3 axial; N8 on C7 axial; N13 on C12 equatorial; hydrogen bond N13-H···O6 1.97 Å | 1.2
- 3: H14-N1-C2-C3 -78°; N1-C2-C3-C4 -79°; C2-C3-C4-C5 71°; C3-C4-C5-O6 83°; C4-C5-O6-H22 70°; C2 on C3 equatorial; C4 on C3 axial; N8 on C7 axial; N13 on C12 equatorial | 5.6
- 4: H14-N1-C2-C3 69°; N1-C2-C3-C4 -63°; C2-C3-C4-C5 -65°; C3-C4-C5-O6 -76°; C4-C5-O6-H22 -32°; C2 on C3 equatorial; C4 on C3 axial; N8 on C7 axial; N13 on C12 equatorial; hydrogen bond N13-H···O6 1.98 Å | 6.1
- 5: H14-N1-C2-C3 -74°; N1-C2-C3-C4 -61°; C2-C3-C4-C5 -32°; C3-C4-C5-O6 -175°; C4-C5-O6-H22 -64°; C2 on C3 equatorial; C4 on C3 axial; N8 on C7 axial; N13 on C12 equatorial | 6.3

**NC[C@@]1(CCO)[C@H](N)CCS[C@@H]1N**

- 1: H14-N1-C2-C3 -85°; N1-C2-C3-C4 174°; C2-C3-C4-C5 -70°; C3-C4-C5-O6 -73°; C4-C5-O6-H22 -29°; C2 on C3 equatorial; C4 on C3 axial; N8 on C7 equatorial; N13 on C12 equatorial; hydrogen bond N13-H···O6 2.00 Å | 0.0
- 2: H14-N1-C2-C3 -52°; N1-C2-C3-C4 62°; C2-C3-C4-C5 68°; C3-C4-C5-O6 87°; C4-C5-O6-H22 -27°; C2 on C3 axial; C4 on C3 equatorial; N8 on C7 axial; N13 on C12 axial; hydrogen bond O6-H···N8 1.86 Å; hydrogen bond N8-H···N13 2.17 Å | 1.4
- 3: H14-N1-C2-C3 -168°; N1-C2-C3-C4 -49°; C2-C3-C4-C5 -61°; C3-C4-C5-O6 -78°; C4-C5-O6-H22 -35°; C2 on C3 equatorial; C4 on C3 axial; N8 on C7 equatorial; N13 on C12 equatorial; hydrogen bond N8-H···N1 2.09 Å; hydrogen bond N13-H···O6 1.97 Å | 10.1
- 4: H14-N1-C2-C3 -152°; N1-C2-C3-C4 -175°; C2-C3-C4-C5 -173°; C3-C4-C5-O6 73°; C4-C5-O6-H22 -84°; C2 on C3 equatorial; C4 on C3 axial; N8 on C7 equatorial; N13 on C12 equatorial; hydrogen bond N13-H···O6 2.27 Å | 10.3
- 5: H14-N1-C2-C3 -83°; N1-C2-C3-C4 176°; C2-C3-C4-C5 81°; C3-C4-C5-O6 -63°; C4-C5-O6-H22 -169°; C2 on C3 equatorial; C4 on C3 axial; N8 on C7 equatorial; N13 on C12 equatorial; hydrogen bond N8-H···O6 2.14 Å | 13.6